Geometry and vibrations (computed, gas phase, Å, at the energy minimum)

**C=CC[C@@H](O)CF, C5H9FO**

Harmonic vibrations (cm^-1): 74, 84, 125, 221, 248, 375, 396, 412, 489, 510, 658, 865, 919, 943, 956, 1019, 1037, 1051, 1094, 1140, 1172, 1237, 1271, 1286, 1322, 1334, 1367, 1416, 1454, 1463, 1494, 1506, 1696, 3003, 3045, 3066, 3094, 3135, 3141, 3149, 3238, 3823
Zero-point energy: 354.9 kJ/mol
Entropy at 298.15 K (vibrations below 60 cm^-1 counted as 60): 369.4 J/(mol K)
Rotational constants (GHz): 4.388, 1.512, 1.209

16
C=CC[C@@H](O)CF
C 1.4465 -1.8460 0.8253
C 1.1171 -0.5651 0.9838
C 0.9076 0.4002 -0.1406
C -0.4972 0.9804 -0.1654
O -0.5108 2.0065 -1.1412
C -1.5218 -0.0727 -0.5053
F -2.7767 0.5318 -0.5558
H 1.5910 -2.4998 1.6727
H 1.5871 -2.2701 -0.1607
H 0.9861 -0.1746 1.9877
H 1.5959 1.2417 -0.0465
H 1.1129 -0.0800 -1.0990
H -0.7407 1.3958 0.8196
H -1.4194 2.3063 -1.2299
H -1.5568 -0.8596 0.2452
H -1.3206 -0.4947 -1.4899

**C=CC[C@@H](O)CP(C)C, C7H15OP**

Harmonic vibrations (cm^-1): 40, 61, 80, 97, 136, 189, 197, 218, 235, 282, 289, 370, 388, 419, 467, 492, 646, 686, 734, 745, 800, 830, 876, 898, 930, 938, 951, 966, 996, 1023, 1060, 1090, 1133, 1203, 1231, 1263, 1283, 1316, 1324, 1332, 1333, 1388, 1429, 1456, 1460, 1467, 1470, 1477, 1481, 1490, 1695, 2968, 3020, 3025, 3028, 3038, 3079, 3089, 3115, 3115, 3127, 3130, 3137, 3146, 3235, 3776
Zero-point energy: 546.6 kJ/mol
Entropy at 298.15 K (vibrations below 60 cm^-1 counted as 60): 456.3 J/(mol K)
Rotational constants (GHz): 1.943, 0.716, 0.627

24
C=CC[C@@H](O)CP(C)C
C 0.0323 -3.1841 1.2069
C -0.7241 -2.1213 1.4769
C -0.2282 -0.8742 2.1357
C -0.4017 0.3636 1.2662
O -0.0966 1.4762 2.0936
C 0.4942 0.3370 0.0341
P 0.2577 1.8296 -1.0227
C -1.2115 1.3005 -1.9867
C 1.5691 1.5182 -2.2650
H -0.3781 -4.0656 0.7362
H 1.0843 -3.1983 1.4612
H -1.7757 -2.1422 1.2082
H 0.8267 -0.9747 2.3973
H -0.7809 -0.6963 3.0608
H -1.4524 0.4171 0.9492
H -0.0354 2.2533 1.5284
H 1.5346 0.3269 0.3713
H 0.3169 -0.5723 -0.5466
H -1.4155 2.0325 -2.7673
H -1.0600 0.3222 -2.4457
H -2.0848 1.2569 -1.3371
H 1.4828 2.2382 -3.0777
H 1.5001 0.5093 -2.6749
H 2.5463 1.6475 -1.8022

**C=CC[C@@H](O)CSC, C6H12OS**

Harmonic vibrations (cm^-1): 53, 63, 86, 127, 149, 188, 235, 299, 333, 398, 459, 477, 507, 670, 720, 776, 841, 871, 934, 954, 968, 978, 1025, 1034, 1057, 1113, 1155, 1209, 1256, 1261, 1313, 1318, 1333, 1361, 1391, 1431, 1455, 1458, 1478, 1478, 1492, 1693, 2991, 3028, 3044, 3048, 3082, 3108, 3136, 3140, 3149, 3174, 3234, 3746
Zero-point energy: 450.3 kJ/mol
Entropy at 298.15 K (vibrations below 60 cm^-1 counted as 60): 420.3 J/(mol K)
Rotational constants (GHz): 3.852, 0.723, 0.693

20
C=CC[C@@H](O)CSC
C -0.7242 3.2689 -0.5939
C -0.4749 2.1112 -1.2038
C 0.5943 1.1553 -0.7778
C 0.0284 -0.2006 -0.3820
O -0.6093 -0.7416 -1.5232
C 1.1297 -1.1273 0.1135
S 0.5507 -2.8024 0.4590
C -0.4092 -2.4967 1.9531
H -1.5148 3.9237 -0.9303
H -0.1393 3.5925 0.2578
H -1.0763 1.8071 -2.0515
H 1.2971 0.9887 -1.5986
H 1.1498 1.5725 0.0646
H -0.7057 -0.0505 0.4192
H -0.7803 -1.6714 -1.3314
H 1.8871 -1.2354 -0.6639
H 1.6058 -0.7209 1.0072
H -1.2695 -1.8618 1.7580
H -0.7585 -3.4641 2.3049
H 0.2192 -2.0471 2.7193

**C=CCC[C@@H](N)O, C5H11NO**

Harmonic vibrations (cm^-1): 57, 108, 152, 245, 278, 308, 396, 432, 442, 482, 537, 662, 809, 881, 897, 934, 945, 981, 1028, 1045, 1079, 1114, 1127, 1223, 1252, 1266, 1323, 1328, 1362, 1376, 1388, 1459, 1469, 1480, 1492, 1672, 1688, 3007, 3027, 3034, 3072, 3099, 3138, 3146, 3235, 3499, 3584, 3779
Zero-point energy: 420.7 kJ/mol
Entropy at 298.15 K (vibrations below 60 cm^-1 counted as 60): 370.0 J/(mol K)
Rotational constants (GHz): 5.010, 1.578, 1.309

18
C=CCC[C@@H](N)O
C -0.3656 -1.4949 -2.1246
C 0.6079 -0.8970 -1.4360
C 0.8552 -1.0913 0.0283
C 0.7778 0.1893 0.8634
C -0.6146 0.7956 0.9490
N -0.6361 1.8252 1.9461
O -1.0325 1.3451 -0.3014
H -0.4949 -1.3260 -3.1838
H -1.0520 -2.1786 -1.6412
H 1.2766 -0.2155 -1.9525
H 1.8538 -1.5161 0.1550
H 0.1481 -1.8263 0.4200
H 1.4545 0.9464 0.4573
H 1.1030 -0.0327 1.8796
H -1.3282 0.0229 1.2549
H 0.0027 2.5627 1.6739
H -1.5582 2.2395 1.9803
H -0.9977 0.6517 -0.9683

**C=CCC[C@@H](O)B(O)O, C5H11BO3**

Harmonic vibrations (cm^-1): 44, 56, 100, 132, 164, 249, 282, 336, 380, 420, 447, 476, 502, 560, 635, 664, 686, 800, 829, 920, 939, 946, 1001, 1023, 1032, 1050, 1074, 1104, 1130, 1206, 1241, 1256, 1312, 1322, 1350, 1366, 1388, 1455, 1458, 1463, 1479, 1490, 1687, 2972, 3024, 3032, 3070, 3087, 3137, 3145, 3234, 3795, 3802, 3858
Zero-point energy: 440.3 kJ/mol
Entropy at 298.15 K (vibrations below 60 cm^-1 counted as 60): 416.5 J/(mol K)
Rotational constants (GHz): 3.355, 0.830, 0.708

20
C=CCC[C@@H](O)B(O)O
C 1.2085 2.4053 -1.3217
C 1.0547 1.9395 -0.0807
C -0.2633 1.6051 0.5467
C -0.4023 0.1376 0.9638
C -0.4034 -0.8461 -0.2038
O 0.8892 -0.9780 -0.8168
B -0.8212 -2.3106 0.2339
O -2.0003 -2.4966 0.8874
O -0.0101 -3.3634 -0.0347
H 2.1854 2.6378 -1.7204
H 0.3539 2.5773 -1.9636
H 1.9353 1.7811 0.5343
H -0.3934 2.2298 1.4339
H -1.0686 1.8609 -0.1462
H 0.4033 -0.1335 1.6515
H -1.3415 0.0168 1.5065
H -1.1252 -0.4857 -0.9502
H 1.1724 -0.1126 -1.1235
H -2.1478 -3.4210 1.0976
H 0.7743 -3.0438 -0.4941

**C=CCC[C@@H](O)C1CC1, C8H14O**

Harmonic vibrations (cm^-1): 44, 67, 84, 128, 163, 244, 285, 300, 343, 400, 454, 477, 508, 657, 778, 815, 837, 872, 892, 936, 942, 949, 972, 1020, 1032, 1045, 1054, 1079, 1090, 1139, 1158, 1173, 1203, 1220, 1237, 1262, 1304, 1320, 1329, 1359, 1367, 1418, 1456, 1461, 1473, 1479, 1494, 1518, 1694, 2985, 3032, 3039, 3082, 3101, 3130, 3139, 3143, 3146, 3162, 3228, 3232, 3241, 3832
Zero-point energy: 538.4 kJ/mol
Entropy at 298.15 K (vibrations below 60 cm^-1 counted as 60): 416.6 J/(mol K)
Rotational constants (GHz): 2.796, 0.848, 0.827

23
C=CCC[C@@H](O)C1CC1
C -0.0969 -3.2364 -0.2840
C -1.0641 -2.3238 -0.2042
C -1.3259 -1.2676 -1.2314
C -1.1351 0.1446 -0.6752
C 0.3017 0.4456 -0.2980
O 1.0741 0.3240 -1.4907
C 0.4550 1.8094 0.3091
C 1.6682 2.0879 1.1540
C 0.3123 1.9595 1.7934
H 0.0476 -3.9748 0.4918
H 0.5724 -3.2653 -1.1341
H -1.7126 -2.3197 0.6675
H -0.6662 -1.4116 -2.0865
H -2.3539 -1.3628 -1.5886
H -1.4522 0.8790 -1.4184
H -1.7584 0.2843 0.2115
H 0.6435 -0.2986 0.4335
H 1.9583 0.6399 -1.2919
H 0.0941 2.6234 -0.3064
H 2.3659 1.2765 1.3084
H 2.1133 3.0692 1.1032
H -0.1562 2.8538 2.1731
H 0.1151 1.0635 2.3641